# Conformers, computed (gas phase, atoms numbered as in the SMILES, hydrogens last, from a machine-learned potential, ±0.004 eV)

## CS(=O)(=O)c1cccc(/C=C\C=O)c1

conformer: shape, relative energy (eV)
1: C1-S2-C5-C6 89°; C8-C9-C10-C11 -42°; C10-C11-C12-O13 173°, 0.000
2: C1-S2-C5-C6 -87°; C8-C9-C10-C11 -41°; C10-C11-C12-O13 171°, 0.010
3: C1-S2-C5-C6 87°; C8-C9-C10-C11 140°; C10-C11-C12-O13 176°, 0.015
4: C1-S2-C5-C6 -104°; C8-C9-C10-C11 143°; C10-C11-C12-O13 9°, 0.063

## CS(=O)(=O)c1cccc(/C=C/CC#N)c1

1: C1-S2-C5-C6 84°; C8-C9-C10-C11 164°; C10-C11-C12-C13 0°, 0.000
2: C1-S2-C5-C6 93°; C8-C9-C10-C11 18°; C10-C11-C12-C13 2°, 0.028
3: C1-S2-C5-C6 89°; C8-C9-C10-C11 -12°; C10-C11-C12-C13 1°, 0.032
4: C1-S2-C5-C6 86°; C8-C9-C10-C11 17°; C10-C11-C12-C13 125°, 0.053

## CS(=O)(=O)c1cccc(/C=C\CC#N)c1

1: C1-S2-C5-C6 -87°; C8-C9-C10-C11 151°; C10-C11-C12-C13 -44°, 0.000
2: C1-S2-C5-C6 89°; C8-C9-C10-C11 43°; C10-C11-C12-C13 -101°, 0.016
3: C1-S2-C5-C6 107°; C8-C9-C10-C11 148°; C10-C11-C12-C13 96°, 0.020
4: C1-S2-C5-C6 -88°; C8-C9-C10-C11 44°; C10-C11-C12-C13 -103°, 0.021
5: C1-S2-C5-C6 -111°; C8-C9-C10-C11 119°; C10-C11-C12-C13 93°, 0.035

## CS(=O)(=O)c1cccc(/C=C\OC(F)(F)F)c1

1: C1-S2-C5-C6 87°; C8-C9-C10-C11 -4°; C10-C11-O12-C13 177°; C11-O12-C13-F14 -61°, 0.000
2: C1-S2-C5-C6 92°; C8-C9-C10-C11 -8°; C10-C11-O12-C13 -173°; C11-O12-C13-F14 60°, 0.000
3: C1-S2-C5-C6 99°; C8-C9-C10-C11 -168°; C10-C11-O12-C13 178°; C11-O12-C13-F14 -180°, 0.008
4: C1-S2-C5-C6 95°; C8-C9-C10-C11 -179°; C10-C11-O12-C13 -175°; C11-O12-C13-F14 -180°, 0.009

## C[S@@](=O)/C=C/c1cccc(C(F)F)c1

1: C1-S2-C4-C5 -118°; C4-C5-C6-C7 -174°; C9-C10-C11-F12 148°, 0.000
2: C1-S2-C4-C5 -118°; C4-C5-C6-C7 9°; C9-C10-C11-F12 -34°, 0.013
3: C1-S2-C4-C5 -116°; C4-C5-C6-C7 18°; C9-C10-C11-F12 -146°, 0.014
4: C1-S2-C4-C5 -118°; C4-C5-C6-C7 0°; C9-C10-C11-F12 140°, 0.015
5: C1-S2-C4-C5 120°; C4-C5-C6-C7 1°; C9-C10-C11-F12 34°, 0.080

## C[S@@](=O)/C=C/c1cccc(CN)c1

1: C1-S2-C4-C5 -119°; C4-C5-C6-C7 -174°; C9-C10-C11-N12 140°; C10-C11-N12-H24 176°, 0.000
2: C1-S2-C4-C5 -118°; C4-C5-C6-C7 7°; C9-C10-C11-N12 37°; C10-C11-N12-H24 67°, 0.009
3: C1-S2-C4-C5 -117°; C4-C5-C6-C7 5°; C9-C10-C11-N12 142°; C10-C11-N12-H24 175°, 0.015
4: C1-S2-C4-C5 -117°; C4-C5-C6-C7 13°; C9-C10-C11-N12 -89°; C10-C11-N12-H24 -59°, 0.019
5: C1-S2-C4-C5 -116°; C4-C5-C6-C7 15°; C9-C10-C11-N12 90°; C10-C11-N12-H24 59°, 0.019